Vibrations, calculated (gas phase, harmonic)

C=CC[C@@H](Br)CBr, C5H8Br2:

Harmonic vibrations (cm^-1): 55, 76, 127, 173, 190, 217, 288, 428, 478, 598, 672, 687, 870, 885, 928, 950, 1010, 1029, 1082, 1148, 1180, 1200, 1260, 1280, 1320, 1345, 1389, 1458, 1479, 1482, 1693, 3047, 3095, 3114, 3124, 3144, 3164, 3189, 3238
Zero-point energy: 3.229 eV
Entropy at 298.15 K (vibrations below 60 cm^-1 counted as 60): 404.0 J/(mol K)
Rotational constants (GHz): 1.622, 0.568, 0.447

C#C/C=C/[C@@H](C#N)OC=C, C8H7NO:

Harmonic vibrations (cm^-1): 64, 80, 112, 118, 148, 184, 233, 267, 328, 368, 445, 496, 544, 620, 643, 660, 703, 720, 821, 852, 892, 967, 983, 985, 1022, 1063, 1118, 1221, 1288, 1332, 1339, 1361, 1378, 1450, 1682, 1691, 2166, 2294, 3016, 3169, 3182, 3196, 3223, 3275, 3463
Zero-point energy: 3.420 eV
Entropy at 298.15 K (vibrations below 60 cm^-1 counted as 60): 422.4 J/(mol K)
Rotational constants (GHz): 3.112, 0.658, 0.563

C#C/C=C\[C@@H](C#N)OC=C, C8H7NO:

Harmonic vibrations (cm^-1): 25, 69, 112, 134, 154, 191, 251, 284, 345, 353, 484, 547, 578, 630, 642, 664, 677, 707, 767, 851, 911, 960, 977, 984, 990, 1046, 1132, 1224, 1243, 1319, 1353, 1361, 1424, 1451, 1677, 1684, 2162, 2288, 3054, 3182, 3186, 3209, 3223, 3275, 3460
Zero-point energy: 3.424 eV
Entropy at 298.15 K (vibrations below 60 cm^-1 counted as 60): 420.3 J/(mol K)
Rotational constants (GHz): 1.867, 0.864, 0.787

CC[C@@H]1CC[C@@H]2CSCS[C@H]2C1, C10H18S2:

Harmonic vibrations (cm^-1): 61, 70, 120, 129, 170, 191, 242, 246, 279, 285, 314, 342, 373, 412, 420, 478, 535, 616, 682, 710, 753, 776, 787, 800, 810, 851, 899, 912, 940, 977, 991, 1034, 1055, 1077, 1099, 1108, 1126, 1139, 1149, 1163, 1190, 1194, 1218, 1235, 1257, 1274, 1290, 1297, 1319, 1324, 1337, 1346, 1371, 1375, 1391, 1399, 1408, 1418, 1434, 1467, 1489, 1491, 1497, 1508, 1513, 1515, 3002, 3007, 3015, 3019, 3025, 3026, 3029, 3037, 3044, 3047, 3058, 3066, 3070, 3086, 3093, 3110, 3118, 3128
Zero-point energy: 7.232 eV
Entropy at 298.15 K (vibrations below 60 cm^-1 counted as 60): 461.1 J/(mol K)
Rotational constants (GHz): 1.438, 0.411, 0.352

CC[C@@H]1CC[C@H]2CSCS[C@@H]2C1, C10H18S2:

Harmonic vibrations (cm^-1): 54, 86, 124, 144, 159, 209, 243, 264, 275, 298, 322, 335, 361, 427, 444, 465, 480, 565, 690, 755, 760, 778, 793, 805, 822, 869, 881, 908, 950, 972, 997, 1026, 1062, 1066, 1082, 1110, 1125, 1129, 1144, 1156, 1189, 1203, 1219, 1228, 1259, 1278, 1284, 1306, 1314, 1328, 1343, 1351, 1375, 1381, 1393, 1395, 1408, 1419, 1435, 1463, 1485, 1491, 1494, 1502, 1508, 1517, 2986, 2997, 3008, 3012, 3014, 3020, 3021, 3034, 3037, 3046, 3057, 3064, 3069, 3082, 3092, 3110, 3120, 3129
Zero-point energy: 7.228 eV
Entropy at 298.15 K (vibrations below 60 cm^-1 counted as 60): 458.1 J/(mol K)
Rotational constants (GHz): 1.446, 0.412, 0.334

CC[C@@H]1CC[C@H]2CSCS[C@H]2C1, C10H18S2:

Harmonic vibrations (cm^-1): 54, 77, 132, 153, 175, 224, 248, 273, 295, 303, 347, 358, 382, 396, 453, 512, 569, 612, 689, 742, 757, 773, 791, 808, 821, 850, 890, 904, 927, 937, 983, 1009, 1032, 1049, 1076, 1080, 1096, 1127, 1145, 1161, 1181, 1206, 1218, 1240, 1257, 1270, 1284, 1299, 1319, 1331, 1345, 1364, 1374, 1378, 1391, 1404, 1411, 1419, 1439, 1467, 1493, 1498, 1498, 1504, 1510, 1521, 3011, 3026, 3029, 3032, 3034, 3035, 3043, 3051, 3054, 3057, 3063, 3070, 3078, 3094, 3103, 3109, 3116, 3128
Zero-point energy: 7.251 eV
Entropy at 298.15 K (vibrations below 60 cm^-1 counted as 60): 452.5 J/(mol K)
Rotational constants (GHz): 1.269, 0.494, 0.399